## Calculated enthalpies of homolysis (isolated molecules, 298.15 K, some bonds left out, ±0.02 eV)

### CC#CC=CC=NOC(C)=O

{"bond": "C-C", "radicals_formed": "[C]#CC + [CH]=CC=NOC(C)=O", "enthalpy_of_homolysis_ev": 6.064}
{"bond": "C-C", "radicals_formed": "[CH3] (methyl radical) + [C]#CC=CC=NOC(C)=O", "enthalpy_of_homolysis_ev": 5.390}
{"bond": "C-C", "radicals_formed": "[CH]=CC#CC + [CH]=NOC(C)=O", "enthalpy_of_homolysis_ev": 4.967}
{"bond": "C-H", "radicals_formed": "CC#CC=[C]C=NOC(C)=O + [H] (hydrogen atom)", "enthalpy_of_homolysis_ev": 4.672}
{"bond": "C-H", "radicals_formed": "CC#CC=C[C]=NOC(C)=O + [H] (hydrogen atom)", "enthalpy_of_homolysis_ev": 4.567}
{"bond": "C-H", "radicals_formed": "CC#C[C]=CC=NOC(C)=O + [H] (hydrogen atom)", "enthalpy_of_homolysis_ev": 4.407}
{"bond": "C-H", "radicals_formed": "[CH2]C(=O)ON=CC=CC#CC + [H] (hydrogen atom)", "enthalpy_of_homolysis_ev": 4.290}
{"bond": "C-C", "radicals_formed": "CC#CC=CC=NO[C]=O + [CH3] (methyl radical)", "enthalpy_of_homolysis_ev": 4.011}
{"bond": "C-H", "radicals_formed": "[CH2]C#CC=CC=NOC(C)=O + [H] (hydrogen atom)", "enthalpy_of_homolysis_ev": 3.767}
{"bond": "C-O", "radicals_formed": "CC#CC=CC=N[O] + C[C]=O (acetyl radical)", "enthalpy_of_homolysis_ev": 3.142}
{"bond": "N-O", "radicals_formed": "CC#CC=CC=[N] + CC([O])=O", "enthalpy_of_homolysis_ev": 2.257}

### NC1CC(Cc2ccccc2)CCC1=O

{"bond": "C-H", "radicals_formed": "NC1CC(Cc2cc[c]cc2)CCC1=O + [H] (hydrogen atom)", "enthalpy_of_homolysis_ev": 4.898}
{"bond": "C-H", "radicals_formed": "NC1CC(Cc2c[c]ccc2)CCC1=O + [H] (hydrogen atom)", "enthalpy_of_homolysis_ev": 4.880}
{"bond": "C-H", "radicals_formed": "NC1CC(Cc2[c]cccc2)CCC1=O + [H] (hydrogen atom)", "enthalpy_of_homolysis_ev": 4.877}
{"bond": "C-C", "radicals_formed": "[CH2]C1CCC(=O)C(N)C1 + [c]1ccccc1 (phenyl radical)", "enthalpy_of_homolysis_ev": 4.504}
{"bond": "N-H", "radicals_formed": "[NH]C1CC(Cc2ccccc2)CCC1=O + [H] (hydrogen atom)", "enthalpy_of_homolysis_ev": 4.366}
{"bond": "C-H", "radicals_formed": "NC1[CH]C(Cc2ccccc2)CCC1=O + [H] (hydrogen atom)", "enthalpy_of_homolysis_ev": 4.304}
{"bond": "C-H", "radicals_formed": "NC1CC(Cc2ccccc2)[CH]CC1=O + [H] (hydrogen atom)", "enthalpy_of_homolysis_ev": 4.300}
{"bond": "C-H", "radicals_formed": "NC1C[C](Cc2ccccc2)CCC1=O + [H] (hydrogen atom)", "enthalpy_of_homolysis_ev": 4.241}
{"bond": "C-H", "radicals_formed": "NC1CC(Cc2ccccc2)C[CH]C1=O + [H] (hydrogen atom)", "enthalpy_of_homolysis_ev": 3.984}
{"bond": "C-H", "radicals_formed": "NC1CC([CH]c2ccccc2)CCC1=O + [H] (hydrogen atom)", "enthalpy_of_homolysis_ev": 3.849}
{"bond": "C-N", "radicals_formed": "[NH2] (amino radical) + O=C1[CH]CC(Cc2ccccc2)CC1", "enthalpy_of_homolysis_ev": 3.429}
{"bond": "C-C", "radicals_formed": "NC1C[CH]CCC1=O + [CH2]c1ccccc1 (benzyl radical)", "enthalpy_of_homolysis_ev": 3.359}
{"bond": "C-H", "radicals_formed": "N[C]1CC(Cc2ccccc2)CCC1=O + [H] (hydrogen atom)", "enthalpy_of_homolysis_ev": 3.228}

### CC(=O)CC(F)(F)F

{"bond": "C-F", "radicals_formed": "CC(=O)C[C](F)F + [F] (fluorine atom)", "enthalpy_of_homolysis_ev": 5.476}
{"bond": "C-H", "radicals_formed": "CC(=O)[CH]C(F)(F)F + [H] (hydrogen atom)", "enthalpy_of_homolysis_ev": 4.239}
{"bond": "C-H", "radicals_formed": "[CH2]C(=O)CC(F)(F)F + [H] (hydrogen atom)", "enthalpy_of_homolysis_ev": 4.165}
{"bond": "C-C", "radicals_formed": "[CH2]C(C)=O + F[C](F)F", "enthalpy_of_homolysis_ev": 3.999}
{"bond": "C-C", "radicals_formed": "[CH3] (methyl radical) + O=[C]CC(F)(F)F", "enthalpy_of_homolysis_ev": 3.705}
{"bond": "C-C", "radicals_formed": "C[C]=O (acetyl radical) + [CH2]C(F)(F)F", "enthalpy_of_homolysis_ev": 3.611}

### CC(=O)Nc1cccc(OCC(C)(C)C)c1

{"bond": "C-H", "radicals_formed": "CC(=O)Nc1cc[c]c(OCC(C)(C)C)c1 + [H] (hydrogen atom)", "enthalpy_of_homolysis_ev": 4.948}
{"bond": "C-H", "radicals_formed": "CC(=O)Nc1[c]ccc(OCC(C)(C)C)c1 + [H] (hydrogen atom)", "enthalpy_of_homolysis_ev": 4.945}
{"bond": "C-H", "radicals_formed": "CC(=O)Nc1c[c]cc(OCC(C)(C)C)c1 + [H] (hydrogen atom)", "enthalpy_of_homolysis_ev": 4.888}
{"bond": "C-H", "radicals_formed": "CC(=O)Nc1[c]c(OCC(C)(C)C)ccc1 + [H] (hydrogen atom)", "enthalpy_of_homolysis_ev": 4.884}
{"bond": "C-N", "radicals_formed": "CC([NH])=O + CC(C)(C)COc1c[c]ccc1", "enthalpy_of_homolysis_ev": 4.778}
{"bond": "C-H", "radicals_formed": "[CH2]C(C)(C)COc1cccc(NC(C)=O)c1 + [H] (hydrogen atom)", "enthalpy_of_homolysis_ev": 4.448}
{"bond": "C-O", "radicals_formed": "CC(=O)Nc1c[c]ccc1 + CC(C)(C)C[O]", "enthalpy_of_homolysis_ev": 4.438}
{"bond": "C-H", "radicals_formed": "[CH2]C(=O)Nc1cccc(OCC(C)(C)C)c1 + [H] (hydrogen atom)", "enthalpy_of_homolysis_ev": 4.242}
{"bond": "C-H", "radicals_formed": "CC(=O)Nc1cccc(O[CH]C(C)(C)C)c1 + [H] (hydrogen atom)", "enthalpy_of_homolysis_ev": 4.225}
{"bond": "N-H", "radicals_formed": "CC(=O)[N]c1cccc(OCC(C)(C)C)c1 + [H] (hydrogen atom)", "enthalpy_of_homolysis_ev": 4.155}
{"bond": "C-C", "radicals_formed": "[CH3] (methyl radical) + CC(C)(C)COc1cccc(N[C]=O)c1", "enthalpy_of_homolysis_ev": 3.807}
{"bond": "C-C", "radicals_formed": "C[C](C)COc1cccc(NC(C)=O)c1 + [CH3] (methyl radical)", "enthalpy_of_homolysis_ev": 3.805}
{"bond": "C-C", "radicals_formed": "[CH2]Oc1cccc(NC(C)=O)c1 + C[C](C)C (tert-butyl radical)", "enthalpy_of_homolysis_ev": 3.761}
{"bond": "C-N", "radicals_formed": "C[C]=O (acetyl radical) + CC(C)(C)COc1cccc([NH])c1", "enthalpy_of_homolysis_ev": 3.599}
{"bond": "C-O", "radicals_formed": "CC(=O)Nc1cccc([O])c1 + [CH2]C(C)(C)C", "enthalpy_of_homolysis_ev": 3.011}

### CC(=O)C1CCC(C(C)(C)C)CC1

{"bond": "C-H", "radicals_formed": "[CH2]C(C)(C)C1CCC(C(C)=O)CC1 + [H] (hydrogen atom)", "enthalpy_of_homolysis_ev": 4.395}
{"bond": "C-H", "radicals_formed": "CC(=O)C1C[CH]C(C(C)(C)C)CC1 + [H] (hydrogen atom)", "enthalpy_of_homolysis_ev": 4.253}
{"bond": "C-H", "radicals_formed": "CC(=O)C1CC[C](C(C)(C)C)CC1 + [H] (hydrogen atom)", "enthalpy_of_homolysis_ev": 4.227}
{"bond": "C-H", "radicals_formed": "[CH2]C(=O)C1CCC(C(C)(C)C)CC1 + [H] (hydrogen atom)", "enthalpy_of_homolysis_ev": 4.155}
{"bond": "C-H", "radicals_formed": "CC(=O)[C]1CCC(C(C)(C)C)CC1 + [H] (hydrogen atom)", "enthalpy_of_homolysis_ev": 3.844}
{"bond": "C-C", "radicals_formed": "C[C](C)C1CCC(C(C)=O)CC1 + [CH3] (methyl radical)", "enthalpy_of_homolysis_ev": 3.702}
{"bond": "C-C", "radicals_formed": "[CH3] (methyl radical) + CC(C)(C)C1CCC([C]=O)CC1", "enthalpy_of_homolysis_ev": 3.628}
{"bond": "C-C", "radicals_formed": "CC(=O)C1CC[CH]CC1 + C[C](C)C (tert-butyl radical)", "enthalpy_of_homolysis_ev": 3.608}
{"bond": "C-C", "radicals_formed": "C[C]=O (acetyl radical) + CC(C)(C)C1CC[CH]CC1", "enthalpy_of_homolysis_ev": 3.570}

### C=CCNC(=O)C(N)NC(C)=O

{"bond": "C-H", "radicals_formed": "[CH]=CCNC(=O)C(N)NC(C)=O + [H] (hydrogen atom)", "enthalpy_of_homolysis_ev": 4.858}
{"bond": "N-H", "radicals_formed": "C=CC[N]C(=O)C(N)NC(C)=O + [H] (hydrogen atom)", "enthalpy_of_homolysis_ev": 4.848}
{"bond": "N-H", "radicals_formed": "C=CCNC(=O)C(N)[N]C(C)=O + [H] (hydrogen atom)", "enthalpy_of_homolysis_ev": 4.788}
{"bond": "C-H", "radicals_formed": "C=[C]CNC(=O)C(N)NC(C)=O + [H] (hydrogen atom)", "enthalpy_of_homolysis_ev": 4.759}
{"bond": "C-N", "radicals_formed": "C=CC[NH] + CC(=O)NC(N)[C]=O", "enthalpy_of_homolysis_ev": 4.528}
{"bond": "N-H", "radicals_formed": "C=CCNC(=O)C([NH])NC(C)=O + [H] (hydrogen atom)", "enthalpy_of_homolysis_ev": 4.517}
{"bond": "C-N", "radicals_formed": "C=CCNC(=O)C([NH])N + C[C]=O (acetyl radical)", "enthalpy_of_homolysis_ev": 4.272}
{"bond": "C-H", "radicals_formed": "[CH2]C(=O)NC(N)C(=O)NCC=C + [H] (hydrogen atom)", "enthalpy_of_homolysis_ev": 4.262}
{"bond": "C-C", "radicals_formed": "[CH]=C (vinyl radical) + [CH2]NC(=O)C(N)NC(C)=O", "enthalpy_of_homolysis_ev": 4.050}
{"bond": "C-N", "radicals_formed": "C=CCNC(=O)[CH]N + CC([NH])=O", "enthalpy_of_homolysis_ev": 3.903}
{"bond": "C-C", "radicals_formed": "C=CCNC(=O)C(N)N[C]=O + [CH3] (methyl radical)", "enthalpy_of_homolysis_ev": 3.901}
{"bond": "C-C", "radicals_formed": "C=CCN[C]=O + CC(=O)N[CH]N", "enthalpy_of_homolysis_ev": 3.755}
{"bond": "C-N", "radicals_formed": "[CH2]C=C (allyl radical) + CC(=O)NC(N)C([NH])=O", "enthalpy_of_homolysis_ev": 3.713}
{"bond": "C-H", "radicals_formed": "C=CCNC(=O)[C](N)NC(C)=O + [H] (hydrogen atom)", "enthalpy_of_homolysis_ev": 3.627}
{"bond": "C-H", "radicals_formed": "C=C[CH]NC(=O)C(N)NC(C)=O + [H] (hydrogen atom)", "enthalpy_of_homolysis_ev": 3.437}
{"bond": "C-N", "radicals_formed": "C=CCNC(=O)[CH]NC(C)=O + [NH2] (amino radical)", "enthalpy_of_homolysis_ev": 3.375}

### COC(=O)c1ccon1

{"bond": "C-H", "radicals_formed": "COC(=O)c1[c]con1 + [H] (hydrogen atom)", "enthalpy_of_homolysis_ev": 5.335}
{"bond": "C-H", "radicals_formed": "COC(=O)c1c[c]on1 + [H] (hydrogen atom)", "enthalpy_of_homolysis_ev": 5.178}
{"bond": "C-C", "radicals_formed": "CO[C]=O + [c]1ccon1", "enthalpy_of_homolysis_ev": 4.693}
{"bond": "C-O", "radicals_formed": "C[O] (methoxy radical) + O=[C]c1ccon1", "enthalpy_of_homolysis_ev": 4.379}
{"bond": "C-H", "radicals_formed": "[CH2]OC(=O)c1ccon1 + [H] (hydrogen atom)", "enthalpy_of_homolysis_ev": 4.319}
{"bond": "C-O", "radicals_formed": "[CH3] (methyl radical) + [O]C(=O)c1ccon1", "enthalpy_of_homolysis_ev": 3.897}

### c1ccc2nscc2c1

{"bond": "C-H", "radicals_formed": "[c]1snc2ccccc12 + [H] (hydrogen atom)", "enthalpy_of_homolysis_ev": 5.096}
{"bond": "C-H", "radicals_formed": "[c]1cccc2csnc12 + [H] (hydrogen atom)", "enthalpy_of_homolysis_ev": 4.978}
{"bond": "C-H", "radicals_formed": "[c]1cccc2nscc12 + [H] (hydrogen atom)", "enthalpy_of_homolysis_ev": 4.904}
{"bond": "C-H", "radicals_formed": "[c]1ccc2nscc2c1 + [H] (hydrogen atom)", "enthalpy_of_homolysis_ev": 4.901}
{"bond": "C-H", "radicals_formed": "[c]1ccc2csnc2c1 + [H] (hydrogen atom)", "enthalpy_of_homolysis_ev": 4.884}